**Conformers (computed, gas phase, atoms numbered as in the SMILES, hydrogens last, from a machine-learned potential, ±0.4 kJ/mol)**

**C=C(CO/C=C\c1ccncc1)[S@@](C)=O**

conformer	shape	relative energy (kJ/mol)
1	C1-C2-C3-O4 119°; C2-C3-O4-C5 -68°; C3-O4-C5-C6 166°; C5-C6-C7-C8 -168°; C1-C2-S13-C14 -110°	0.00
2	C1-C2-C3-O4 -115°; C2-C3-O4-C5 -110°; C3-O4-C5-C6 171°; C5-C6-C7-C8 -173°; C1-C2-S13-C14 98°	2.00
3	C1-C2-C3-O4 117°; C2-C3-O4-C5 169°; C3-O4-C5-C6 178°; C5-C6-C7-C8 170°; C1-C2-S13-C14 -110°	4.82
4	C1-C2-C3-O4 -145°; C2-C3-O4-C5 -172°; C3-O4-C5-C6 159°; C5-C6-C7-C8 13°; C1-C2-S13-C14 -123°	7.09

**C=C(Cl)CO/C=C/C(F)F**

conformer	shape	relative energy (kJ/mol)
1	C1-C2-C4-O5 117°; C2-C4-O5-C6 178°; C4-O5-C6-C7 0°; C6-C7-C8-F9 -122°	0.00
2	C1-C2-C4-O5 6°; C2-C4-O5-C6 82°; C4-O5-C6-C7 -7°; C6-C7-C8-F9 -121°	1.42
3	C1-C2-C4-O5 -2°; C2-C4-O5-C6 -80°; C4-O5-C6-C7 173°; C6-C7-C8-F9 121°	4.19
4	C1-C2-C4-O5 118°; C2-C4-O5-C6 178°; C4-O5-C6-C7 0°; C6-C7-C8-F9 -125°	4.42
5	C1-C2-C4-O5 -135°; C2-C4-O5-C6 74°; C4-O5-C6-C7 -1°; C6-C7-C8-F9 -5°	5.62

**C=C(Cl)CO/C=C\C(F)F**

conformer	shape	relative energy (kJ/mol)
1	C1-C2-C4-O5 3°; C2-C4-O5-C6 79°; C4-O5-C6-C7 -169°; C6-C7-C8-F9 117°	0.00
2	C1-C2-C4-O5 -122°; C2-C4-O5-C6 68°; C4-O5-C6-C7 -154°; C6-C7-C8-F9 131°	4.33
3	C1-C2-C4-O5 -1°; C2-C4-O5-C6 178°; C4-O5-C6-C7 175°; C6-C7-C8-F9 122°	5.21
4	C1-C2-C4-O5 114°; C2-C4-O5-C6 95°; C4-O5-C6-C7 -173°; C6-C7-C8-F9 125°	5.92

**C=C(Cl)CO/C=C\[C@@H]1CO1**

conformer	shape	relative energy (kJ/mol)
1	C1-C2-C4-O5 2°; C2-C4-O5-C6 79°; C4-O5-C6-C7 -164°; C6-C7-C8-C9 -153°	0.00
2	C1-C2-C4-O5 3°; C2-C4-O5-C6 80°; C4-O5-C6-C7 -161°; C6-C7-C8-C9 -155°	0.08
3	C1-C2-C4-O5 -1°; C2-C4-O5-C6 -176°; C4-O5-C6-C7 -166°; C6-C7-C8-C9 -148°	4.93
4	C1-C2-C4-O5 3°; C2-C4-O5-C6 -168°; C4-O5-C6-C7 -157°; C6-C7-C8-C9 -148°	4.95
5	C1-C2-C4-O5 -121°; C2-C4-O5-C6 68°; C4-O5-C6-C7 -151°; C6-C7-C8-C9 -146°	5.13